# Conformers of OC[C@H]1NCO[C@@H](F)[C@@H]1O (calculated, isolated molecules, atoms numbered as in the SMILES, hydrogens last, machine-learned potential, ±0.4 kJ/mol)

conformer,shape,relative energy (kJ/mol)
1,H11-O1-C2-C3 176°; O1-C2-C3-N4 -60°; C7-C9-O10-H20 64°; C2 on C3 equatorial; F8 on C7 equatorial; O10 on C9 equatorial,0.0
2,H11-O1-C2-C3 47°; O1-C2-C3-N4 168°; C7-C9-O10-H20 60°; C2 on C3 equatorial; F8 on C7 equatorial; O10 on C9 equatorial; hydrogen bond O1-H···O10 2.02 Å,2.9
3,H11-O1-C2-C3 52°; O1-C2-C3-N4 -54°; C7-C9-O10-H20 75°; hydrogen bond O1-H···N4 2.29 Å,9.6
4,H11-O1-C2-C3 -80°; O1-C2-C3-N4 178°; C7-C9-O10-H20 -171°; C2 on C3 equatorial; F8 on C7 equatorial; O10 on C9 equatorial; hydrogen bond O10-H···O1 2.01 Å,9.7
5,H11-O1-C2-C3 42°; O1-C2-C3-N4 -57°; C7-C9-O10-H20 69°; C2 on C3 equatorial; F8 on C7 equatorial; O10 on C9 equatorial; hydrogen bond O1-H···N4 2.29 Å,14.2